Distorted molecules, computed positions (Å), relaxed positions (Å), forces (kcal/mol/Å, ±0.2) and work on the way back, half of force times distance (kcal/mol). Atoms in the order of the SMILES, hydrogens last

## C=CC/C=C(/B(O)O)C1CC1

atom	x (Å)	y (Å)	z (Å)	x0 (Å)	y0 (Å)	z0 (Å)	Fx (kcal/mol/Å)	Fy (kcal/mol/Å)	Fz (kcal/mol/Å)	work (kcal/mol)
C1	-0.393	-1.103	-2.659	-0.393	-1.103	-2.659	38.7	-34.8	-0.9	0.0
C2	0.794	-1.689	-2.286	0.765	-1.617	-2.248	-70.0	123.6	53.3	6.5
C3	1.623	-1.075	-1.134	1.623	-1.075	-1.134	1.6	-17.6	-14.3	0.0
C4	1.224	0.285	-0.637	1.224	0.285	-0.637	-3.4	-3.2	-5.5	0.0
C5	0.300	0.554	0.308	0.300	0.554	0.308	0.4	-0.4	-0.1	0.0
B6	0.085	2.060	0.697	0.085	2.060	0.697	0.2	0.1	0.7	0.0
O7	0.314	3.091	-0.172	0.314	3.091	-0.172	-0.1	0.1	-0.1	0.0
O8	-0.339	2.395	1.949	-0.339	2.395	1.949	0.2	-0.5	-0.4	0.0
C9	-0.462	-0.545	0.947	-0.462	-0.545	0.947	-0.4	-1.0	-0.2	0.0
C10	-1.843	-0.319	1.520	-1.843	-0.319	1.520	0.5	0.3	0.4	0.0
C11	-0.696	-0.594	2.442	-0.696	-0.594	2.442	-0.5	0.1	-0.3	0.0
H12	-0.811	-0.217	-2.201	-0.811	-0.217	-2.201	5.0	-1.4	2.5	0.0
H13	-0.951	-1.566	-3.460	-0.951	-1.566	-3.460	-3.1	2.0	-0.7	0.0
H14	1.142	-2.514	-2.728	1.142	-2.514	-2.728	29.0	-70.1	-38.0	0.0
H15	2.656	-1.037	-1.486	2.656	-1.037	-1.486	1.1	1.1	2.4	0.0
H16	1.619	-1.796	-0.312	1.619	-1.796	-0.312	0.7	0.7	0.9	0.0
H17	1.757	1.112	-1.097	1.757	1.112	-1.097	0.2	-0.2	0.0	0.0
H18	0.536	2.791	-1.054	0.536	2.791	-1.054	0.1	0.0	0.0	0.0
H19	-0.427	3.347	2.038	-0.427	3.347	2.038	-0.1	0.5	0.2	0.0
H20	-0.335	-1.513	0.482	-0.335	-1.513	0.482	-0.1	0.6	0.2	0.0
H21	-2.573	-1.097	1.360	-2.573	-1.097	1.360	0.0	-0.2	-0.2	0.0
H22	-2.230	0.688	1.508	-2.230	0.688	1.508	0.0	0.0	0.1	0.0
H23	-0.327	0.234	3.026	-0.327	0.234	3.026	-0.1	0.0	0.0	0.0
H24	-0.638	-1.564	2.910	-0.638	-1.564	2.910	0.1	0.1	-0.1	0.0

Sum of the work: 6.5 kcal/mol. Energy above the relaxed shape: 6.2 kcal/mol

## N#CCCSSCCl

atom	x (Å)	y (Å)	z (Å)	x0 (Å)	y0 (Å)	z0 (Å)	Fx (kcal/mol/Å)	Fy (kcal/mol/Å)	Fz (kcal/mol/Å)	work (kcal/mol)
N1	3.804	-0.706	0.420	3.801	-0.723	0.442	11.7	-3.8	6.7	0.1
C2	2.829	-0.411	-0.117	2.832	-0.412	-0.107	3.0	0.7	0.5	0.0
C3	1.606	-0.020	-0.761	1.597	0.011	-0.767	-15.9	37.8	-21.3	0.7
C4	0.736	0.871	0.152	0.754	0.874	0.166	22.3	8.6	15.8	0.3
S5	-0.771	1.469	-0.619	-0.777	1.454	-0.616	-2.0	-4.8	-3.0	0.0
S6	-1.754	-0.263	-1.042	-1.770	-0.259	-1.061	-2.2	5.9	-3.0	0.1
C7	-2.697	-0.537	0.451	-2.714	-0.573	0.431	-32.7	-54.0	-24.7	1.5
Cl8	-1.747	-1.222	1.768	-1.756	-1.224	1.789	4.1	-1.5	9.4	0.1
H9	1.047	-0.893	-1.040	1.036	-0.876	-1.060	-6.2	-10.7	-3.1	0.0
H10	1.815	0.561	-1.698	1.849	0.563	-1.672	0.2	-14.4	17.5	0.2
H11	0.529	0.352	1.092	0.515	0.343	1.083	-3.5	1.6	-5.2	0.0
H12	1.274	1.811	0.433	1.283	1.793	0.424	-6.0	-16.0	-7.7	0.2
H13	-3.175	0.355	0.792	-3.181	0.344	0.774	-5.8	10.5	3.1	-0.1
H14	-3.490	-1.357	0.146	-3.465	-1.316	0.174	33.1	39.9	15.0	1.4

Sum of the work: 4.6 kcal/mol. Energy above the relaxed shape: 4.8 kcal/mol

## CC(C)(C)[C@@H](Br)CCO

atom	x (Å)	y (Å)	z (Å)	x0 (Å)	y0 (Å)	z0 (Å)	Fx (kcal/mol/Å)	Fy (kcal/mol/Å)	Fz (kcal/mol/Å)	work (kcal/mol)
C1	-0.978	-1.207	0.943	-0.998	-1.258	1.038	10.5	-86.8	82.7	6.0
C2	-0.200	-0.997	-0.356	-0.241	-1.042	-0.279	122.6	-36.0	145.7	3.9
C3	-1.169	-0.792	-1.241	-1.238	-0.933	-1.428	-19.5	-183.5	-264.0	38.3
C4	0.648	-2.364	-0.431	0.665	-2.253	-0.494	69.1	413.5	-268.6	32.0
C5	0.763	0.273	-0.113	0.604	0.234	-0.124	-83.3	-31.1	-68.7	7.6
Br6	1.848	0.484	-1.698	1.812	0.490	-1.669	14.5	2.7	6.9	-0.2
C7	-0.103	1.494	0.057	-0.175	1.525	0.061	-67.5	-15.3	-22.4	2.1
C8	0.661	2.588	0.568	0.680	2.674	0.549	6.7	135.7	43.2	5.5
O9	1.098	2.338	1.883	1.192	2.309	1.826	94.4	17.4	61.3	2.4
H10	-1.735	-0.503	1.169	-1.752	-0.493	1.213	-23.1	13.9	-4.3	0.2
H11	-0.323	-1.178	1.892	-0.315	-1.267	1.888	-12.8	-1.1	-32.2	0.1
H12	-1.509	-2.383	1.074	-1.510	-2.220	1.005	33.4	79.3	-19.2	7.1
H13	-0.798	-0.667	-2.512	-0.727	-0.748	-2.373	-15.2	-8.4	82.5	5.5
H14	-1.876	-0.159	-1.203	-1.955	-0.130	-1.262	-111.8	108.3	27.3	5.2
H15	-1.777	-2.014	-1.351	-1.797	-1.864	-1.520	31.1	84.1	3.2	5.7
H16	0.161	-3.017	-0.566	0.068	-3.165	-0.478	-271.2	-362.6	-52.3	37.1
H17	1.269	-2.309	0.184	1.414	-2.324	0.296	219.7	2.4	215.2	28.0
H18	1.195	-2.227	-1.669	1.184	-2.201	-1.449	-25.0	-12.5	86.6	9.5
H19	1.199	0.047	0.780	1.295	0.101	0.705	53.0	-4.6	45.0	0.7
H20	-0.860	1.209	0.867	-0.955	1.358	0.805	16.0	13.7	-29.4	1.2
H21	-0.663	1.876	-0.934	-0.661	1.810	-0.873	28.3	-28.1	49.9	2.5
H22	1.515	2.840	-0.057	1.493	2.866	-0.153	-2.2	1.6	-7.1	0.4
H23	0.026	3.604	0.790	0.066	3.574	0.627	22.4	-50.3	-37.4	4.3
H24	1.994	2.907	2.204	1.850	2.954	2.087	-90.1	-52.4	-43.9	7.8

Sum of the work: 213.0 kcal/mol. Energy above the relaxed shape: 209.1 kcal/mol

## C#CCCOC(=O)CB(O)O

atom	x (Å)	y (Å)	z (Å)	x0 (Å)	y0 (Å)	z0 (Å)	Fx (kcal/mol/Å)	Fy (kcal/mol/Å)	Fz (kcal/mol/Å)	work (kcal/mol)
C1	-2.501	0.312	-1.914	-2.432	0.238	-1.752	381.0	133.1	18.3	9.7
C2	-1.308	0.793	-1.679	-1.337	0.730	-1.856	-153.8	-66.4	-70.0	10.5
C3	0.042	1.325	-1.895	-0.002	1.323	-1.926	-50.0	29.2	29.4	0.6
C4	0.336	1.928	-0.525	0.400	1.951	-0.599	102.6	47.2	-35.5	5.1
O5	0.369	1.072	0.538	0.313	1.002	0.471	-79.6	-49.3	54.2	2.1
C6	1.246	0.119	0.702	1.359	0.140	0.579	212.5	40.7	-71.9	16.9
O7	2.454	0.217	-0.039	2.301	0.166	-0.169	-149.8	-21.6	63.9	7.9
C8	1.237	-0.740	1.881	1.138	-0.816	1.701	-50.8	-46.1	-70.2	10.6
B9	-0.184	-1.887	1.544	-0.071	-1.822	1.483	-56.0	559.0	-323.3	24.9
O10	-1.240	-1.583	0.756	-1.164	-1.571	0.719	-20.8	76.2	-61.5	0.8
O11	0.037	-2.739	2.163	0.003	-3.008	2.145	24.8	-595.0	333.3	76.6
H12	-3.356	0.049	-1.835	-3.395	-0.203	-1.673	-237.5	-75.1	21.2	15.8
H13	0.102	2.114	-2.668	0.019	2.095	-2.696	-10.4	-5.0	11.4	0.3
H14	0.698	0.578	-2.211	0.728	0.564	-2.201	28.4	-29.5	1.2	0.6
H15	-0.268	2.834	-0.281	-0.289	2.743	-0.322	8.4	-24.9	-3.1	1.1
H16	1.439	2.126	-0.561	1.416	2.335	-0.659	-16.5	27.0	-11.1	3.6
H17	0.951	-0.145	2.741	0.900	-0.241	2.601	11.7	-11.9	10.6	-0.5
H18	2.069	-1.522	1.732	2.058	-1.365	1.883	-21.6	44.5	27.3	5.7
H19	-1.279	-0.636	0.181	-1.169	-0.713	0.281	9.8	-88.8	56.6	6.8
H20	-0.751	-3.511	2.020	-0.776	-3.546	1.988	67.5	56.4	19.2	-2.1

Sum of the work: 197.0 kcal/mol. Energy above the relaxed shape: 187.2 kcal/mol